Conformers, calculated (gas phase, atoms numbered as in the SMILES, hydrogens last, machine-learned potential, ±0.1 kcal/mol)

CC(=O)O/C=C\C=N\CCl:

conformer: shape | energy above the lowest (kcal/mol)
- 1: C1-C2-O4-C5 180°; C2-O4-C5-C6 -179°; C5-C6-C7-N8 -180°; C7-N8-C9-Cl10 113° | 0.00
- 2: C1-C2-O4-C5 -180°; C2-O4-C5-C6 180°; C5-C6-C7-N8 -179°; C7-N8-C9-Cl10 178° | 2.26
- 3: C1-C2-O4-C5 179°; C2-O4-C5-C6 180°; C5-C6-C7-N8 -5°; C7-N8-C9-Cl10 -114° | 3.59

18
CC(=O)O/C=C\C=N\CCl conformer 1, 0.00 kcal/mol
C 2.01 0.53 -2.70
C 2.35 0.19 -1.28
O 3.45 0.01 -0.83
O 1.21 0.11 -0.53
C 1.36 -0.20 0.80
C 0.29 -0.33 1.59
C -1.08 -0.16 1.13
N -2.05 -0.29 1.95
C -3.36 -0.09 1.39
Cl -4.26 -1.64 1.41
H 1.34 -0.22 -3.10
H 2.92 0.58 -3.29
H 1.50 1.49 -2.72
H 2.38 -0.33 1.12
H 0.44 -0.57 2.63
H -1.24 0.08 0.08
H -3.35 0.24 0.35
H -3.92 0.59 2.01

18
CC(=O)O/C=C\C=N\CCl conformer 2, 2.26 kcal/mol
C 1.74 -2.34 1.80
C 1.92 -1.87 0.40
O 2.74 -2.25 -0.39
O 0.98 -0.91 0.10
C 1.01 -0.38 -1.17
C 0.13 0.56 -1.53
C -0.90 1.09 -0.65
N -1.71 1.97 -1.07
C -2.69 2.42 -0.11
Cl -3.73 3.68 -0.82
H 0.74 -2.75 1.93
H 2.48 -3.09 2.03
H 1.84 -1.49 2.48
H 1.78 -0.77 -1.81
H 0.18 0.96 -2.53
H -0.94 0.69 0.37
H -2.22 2.86 0.77
H -3.35 1.61 0.18

18
CC(=O)O/C=C\C=N\CCl conformer 3, 3.59 kcal/mol
C 0.16 -1.89 2.47
C -0.73 -2.00 1.27
O -1.54 -2.86 1.05
O -0.48 -0.95 0.42
C -1.19 -0.93 -0.74
C -1.04 0.04 -1.65
C -0.15 1.19 -1.59
N 0.58 1.49 -0.58
C 1.38 2.67 -0.73
Cl 3.11 2.23 -0.74
H -0.01 -0.92 2.95
H -0.06 -2.70 3.16
H 1.20 -1.92 2.15
H -1.88 -1.75 -0.88
H -1.64 -0.05 -2.54
H -0.13 1.82 -2.49
H 1.24 3.32 0.12
H 1.19 3.21 -1.66

CC(=O)O/C=C/C=N/CF:

- 1: C1-C2-O4-C5 178°; C2-O4-C5-C6 178°; C5-C6-C7-N8 180°; C7-N8-C9-F10 0° | 0.00
- 2: C1-C2-O4-C5 179°; C2-O4-C5-C6 -180°; C5-C6-C7-N8 2°; C7-N8-C9-F10 0° | 2.72
- 3: C1-C2-O4-C5 180°; C2-O4-C5-C6 -2°; C5-C6-C7-N8 180°; C7-N8-C9-F10 0° | 3.42
- 4: C1-C2-O4-C5 180°; C2-O4-C5-C6 179°; C5-C6-C7-N8 -180°; C7-N8-C9-F10 -180° | 3.84
- 5: C1-C2-O4-C5 -179°; C2-O4-C5-C6 -179°; C5-C6-C7-N8 7°; C7-N8-C9-F10 -130° | 5.66

18
CC(=O)O/C=C/C=N/CF conformer 1, 0.00 kcal/mol
C 1.14 0.69 -3.90
C 0.75 -0.21 -2.77
O 0.64 -1.40 -2.81
O 0.52 0.53 -1.64
C 0.12 -0.15 -0.53
C -0.09 0.51 0.62
C -0.52 -0.20 1.80
N -0.71 0.42 2.90
C -1.13 -0.30 4.05
F -1.29 -1.66 3.85
H 1.91 1.39 -3.58
H 0.27 1.27 -4.20
H 1.48 0.09 -4.74
H -0.01 -1.21 -0.65
H 0.06 1.58 0.68
H -0.66 -1.28 1.72
H -0.39 -0.17 4.83
H -2.09 0.09 4.37

18
CC(=O)O/C=C/C=N/CF conformer 2, 2.72 kcal/mol
C -2.68 -2.71 1.27
C -1.40 -1.95 1.24
O -0.47 -2.07 1.98
O -1.42 -1.05 0.20
C -0.32 -0.25 0.05
C -0.29 0.65 -0.94
C 0.85 1.54 -1.16
N 1.90 1.48 -0.44
C 2.97 2.37 -0.70
F 2.75 3.26 -1.75
H -2.86 -3.18 0.31
H -3.50 -2.02 1.46
H -2.63 -3.45 2.06
H 0.49 -0.40 0.75
H -1.14 0.73 -1.61
H 0.76 2.25 -1.98
H 3.15 2.97 0.19
H 3.86 1.80 -0.95

18
CC(=O)O/C=C/C=N/CF conformer 3, 3.42 kcal/mol
C -3.24 2.37 0.57
C -1.95 1.74 0.14
O -1.18 2.19 -0.66
O -1.77 0.57 0.82
C -0.67 -0.24 0.64
C 0.37 -0.11 -0.19
C 1.39 -1.14 -0.15
N 2.41 -1.08 -0.92
C 3.38 -2.11 -0.87
F 3.12 -3.12 0.05
H -3.23 2.53 1.64
H -4.06 1.69 0.34
H -3.37 3.31 0.05
H -0.75 -1.08 1.31
H 0.50 0.72 -0.87
H 1.25 -1.97 0.54
H 3.46 -2.58 -1.85
H 4.34 -1.67 -0.59

18
CC(=O)O/C=C/C=N/CF conformer 4, 3.84 kcal/mol
C -0.63 -3.96 0.99
C -0.52 -2.51 1.33
O -0.64 -2.02 2.41
O -0.24 -1.78 0.20
C -0.12 -0.43 0.35
C 0.17 0.34 -0.71
C 0.30 1.77 -0.55
N 0.57 2.52 -1.55
C 0.68 3.92 -1.29
F 0.96 4.57 -2.47
H -1.42 -4.10 0.26
H 0.30 -4.30 0.53
H -0.84 -4.52 1.89
H -0.26 -0.06 1.36
H 0.30 -0.09 -1.69
H 0.16 2.17 0.46
H 1.49 4.13 -0.60
H -0.26 4.33 -0.91

CC(=O)O/C=C/C=N\CF:

- 1: C1-C2-O4-C5 -179°; C2-O4-C5-C6 -178°; C5-C6-C7-N8 -179°; C7-N8-C9-F10 -1° | 0.00
- 2: C1-C2-O4-C5 -179°; C2-O4-C5-C6 -179°; C5-C6-C7-N8 -180°; C7-N8-C9-F10 -180° | 1.08
- 3: C1-C2-O4-C5 -178°; C2-O4-C5-C6 15°; C5-C6-C7-N8 -178°; C7-N8-C9-F10 2° | 3.77
- 4: C1-C2-O4-C5 180°; C2-O4-C5-C6 0°; C5-C6-C7-N8 -180°; C7-N8-C9-F10 -180° | 3.81
- 5: C1-C2-O4-C5 -179°; C2-O4-C5-C6 -179°; C5-C6-C7-N8 20°; C7-N8-C9-F10 165° | 3.89

18
CC(=O)O/C=C/C=N\CF conformer 1, 0.00 kcal/mol
C 0.94 -3.74 0.47
C -0.14 -2.76 0.13
O -1.28 -3.02 -0.15
O 0.35 -1.49 0.20
C -0.53 -0.47 -0.07
C -0.11 0.80 -0.07
C -1.10 1.83 -0.36
N -0.98 3.10 -0.43
C 0.19 3.85 -0.23
F 1.36 3.15 0.09
H 0.56 -4.75 0.33
H 1.24 -3.60 1.51
H 1.81 -3.56 -0.16
H -1.55 -0.78 -0.28
H 0.92 1.04 0.14
H -2.10 1.45 -0.55
H 0.02 4.55 0.58
H 0.41 4.40 -1.15

18
CC(=O)O/C=C/C=N\CF conformer 2, 1.08 kcal/mol
C -3.79 -0.54 0.07
C -2.66 0.12 -0.64
O -2.73 0.81 -1.61
O -1.47 -0.17 -0.01
C -0.34 0.37 -0.55
C 0.85 0.12 0.00
C 2.05 0.71 -0.58
N 3.26 0.56 -0.19
C 3.52 -0.26 0.95
F 4.87 -0.26 1.19
H -3.63 -1.62 0.08
H -3.81 -0.20 1.11
H -4.72 -0.30 -0.43
H -0.48 1.00 -1.42
H 0.92 -0.52 0.87
H 1.90 1.34 -1.45
H 3.22 -1.29 0.77
H 3.03 0.13 1.84

18
CC(=O)O/C=C/C=N\CF conformer 3, 3.77 kcal/mol
C 2.02 1.37 -2.84
C 1.13 0.66 -1.86
O 0.95 -0.52 -1.79
O 0.55 1.59 -1.03
C -0.28 1.23 0.00
C -0.46 0.03 0.58
C -1.40 0.01 1.70
N -1.77 -0.94 2.47
C -1.33 -2.28 2.42
F -0.37 -2.59 1.46
H 2.82 1.87 -2.30
H 2.42 0.65 -3.54
H 1.45 2.13 -3.37
H -0.80 2.11 0.36
H 0.04 -0.86 0.25
H -1.87 0.97 1.91
H -2.19 -2.92 2.22
H -0.90 -2.53 3.38

18
CC(=O)O/C=C/C=N\CF conformer 4, 3.81 kcal/mol
C -1.91 -0.29 3.14
C -1.26 -0.11 1.80
O -1.78 0.33 0.81
O 0.04 -0.53 1.86
C 0.88 -0.49 0.79
C 0.67 -0.08 -0.47
C 1.80 -0.17 -1.40
N 1.82 0.17 -2.62
C 0.62 0.71 -3.20
F 0.87 1.00 -4.52
H -1.36 0.28 3.88
H -2.94 0.05 3.09
H -1.87 -1.34 3.42
H 1.85 -0.87 1.09
H -0.28 0.29 -0.79
H 2.73 -0.57 -0.99
H 0.32 1.64 -2.72
H -0.20 -0.02 -3.18

CC(=O)O/C=C\C=N/CF:

- 1: C1-C2-O4-C5 179°; C2-O4-C5-C6 -179°; C5-C6-C7-N8 -179°; C7-N8-C9-F10 0° | 0.00
- 2: C1-C2-O4-C5 180°; C2-O4-C5-C6 180°; C5-C6-C7-N8 -180°; C7-N8-C9-F10 -180° | 0.81

18
CC(=O)O/C=C\C=N/CF conformer 1, 0.00 kcal/mol
C 0.95 -0.05 3.51
C -0.06 -0.70 2.61
O -0.87 -1.52 2.93
O 0.09 -0.24 1.33
C -0.75 -0.76 0.38
C -0.66 -0.37 -0.90
C 0.33 0.61 -1.34
N 0.55 1.11 -2.49
C -0.15 0.83 -3.68
F -1.20 -0.10 -3.61
H 1.95 -0.34 3.20
H 0.88 1.03 3.41
H 0.77 -0.35 4.53
H -1.46 -1.49 0.74
H -1.34 -0.81 -1.60
H 0.99 0.97 -0.55
H -0.58 1.76 -4.05
H 0.56 0.43 -4.41

18
CC(=O)O/C=C\C=N/CF conformer 2, 0.81 kcal/mol
C -1.75 2.74 -1.63
C -1.97 1.74 -0.54
O -2.94 1.63 0.14
O -0.86 0.94 -0.41
C -0.90 -0.03 0.56
C 0.14 -0.85 0.74
C 1.37 -0.77 -0.05
N 2.40 -1.52 0.06
C 2.40 -2.54 1.05
F 3.60 -3.20 1.00
H -0.88 3.35 -1.39
H -1.54 2.22 -2.56
H -2.63 3.36 -1.74
H -1.81 -0.06 1.13
H 0.04 -1.59 1.52
H 1.40 -0.00 -0.82
H 2.30 -2.13 2.06
H 1.62 -3.28 0.87

CC(=O)O/C=C/C=N/F:

- 1: C1-C2-O4-C5 -180°; C2-O4-C5-C6 -180°; C5-C6-C7-N8 -180° | 0.00
- 2: C1-C2-O4-C5 -179°; C2-O4-C5-C6 -1°; C5-C6-C7-N8 180° | 3.39
- 3: C1-C2-O4-C5 180°; C2-O4-C5-C6 180°; C5-C6-C7-N8 0° | 3.48
- 4: C1-C2-O4-C5 -180°; C2-O4-C5-C6 -1°; C5-C6-C7-N8 2° | 6.10
- 5: C1-C2-O4-C5 -1°; C2-O4-C5-C6 176°; C5-C6-C7-N8 179° | 7.27

15
CC(=O)O/C=C/C=N/F conformer 1, 0.00 kcal/mol
C -1.92 -2.52 -0.45
C -1.47 -1.30 0.28
O -1.97 -0.82 1.27
O -0.38 -0.76 -0.34
C 0.15 0.38 0.21
C 1.22 0.95 -0.35
C 1.78 2.15 0.23
N 2.80 2.68 -0.34
F 3.16 3.82 0.40
H -2.15 -2.27 -1.48
H -2.79 -2.93 0.05
H -1.11 -3.25 -0.46
H -0.34 0.74 1.10
H 1.67 0.54 -1.24
H 1.35 2.59 1.12

15
CC(=O)O/C=C/C=N/F conformer 2, 3.39 kcal/mol
C 2.56 1.42 1.16
C 1.24 1.09 0.54
O 0.46 1.87 0.07
O 1.05 -0.27 0.57
C -0.06 -0.87 0.05
C -1.14 -0.33 -0.53
C -2.17 -1.24 -0.99
N -3.21 -0.76 -1.55
F -4.06 -1.83 -1.90
H 2.59 1.03 2.18
H 2.70 2.49 1.16
H 3.36 0.94 0.60
H 0.03 -1.94 0.18
H -1.27 0.72 -0.68
H -2.07 -2.32 -0.85

15
CC(=O)O/C=C/C=N/F conformer 3, 3.48 kcal/mol
C -1.22 -2.74 1.03
C -0.12 -1.85 0.55
O 1.02 -2.14 0.38
O -0.62 -0.59 0.30
C 0.26 0.35 -0.15
C -0.19 1.58 -0.40
C 0.67 2.66 -0.89
N 1.91 2.46 -1.11
F 2.47 3.67 -1.56
H -1.66 -2.32 1.93
H -0.81 -3.73 1.24
H -2.00 -2.81 0.27
H 1.28 0.02 -0.27
H -1.23 1.81 -0.25
H 0.24 3.64 -1.07

15
CC(=O)O/C=C/C=N/F conformer 4, 6.10 kcal/mol
C 1.48 -1.37 2.41
C 0.47 -0.67 1.54
O -0.61 -0.30 1.88
O 0.99 -0.51 0.29
C 0.31 0.09 -0.74
C -0.92 0.62 -0.75
C -1.46 1.22 -1.96
N -0.80 1.25 -3.05
F -1.58 1.90 -4.03
H 1.72 -2.34 1.98
H 1.07 -1.49 3.40
H 2.39 -0.78 2.44
H 0.94 0.11 -1.62
H -1.55 0.61 0.13
H -2.46 1.66 -1.93

CC(=O)O/C=C/C=N\F:

- 1: C1-C2-O4-C5 -180°; C2-O4-C5-C6 -180°; C5-C6-C7-N8 180° | 0.00
- 2: C1-C2-O4-C5 -179°; C2-O4-C5-C6 -180°; C5-C6-C7-N8 0° | 2.61
- 3: C1-C2-O4-C5 -180°; C2-O4-C5-C6 -2°; C5-C6-C7-N8 -180° | 3.57
- 4: C1-C2-O4-C5 -179°; C2-O4-C5-C6 7°; C5-C6-C7-N8 3° | 5.97

15
CC(=O)O/C=C/C=N\F conformer 1, 0.00 kcal/mol
C -1.33 2.82 -0.13
C -0.28 1.84 -0.56
O 0.60 2.02 -1.34
O -0.46 0.64 0.10
C 0.42 -0.36 -0.19
C 0.30 -1.54 0.42
C 1.25 -2.59 0.10
N 1.30 -3.78 0.57
F 0.24 -3.96 1.49
H -1.19 3.75 -0.67
H -1.26 2.98 0.94
H -2.32 2.40 -0.34
H 1.19 -0.11 -0.90
H -0.49 -1.73 1.13
H 2.04 -2.39 -0.61

15
CC(=O)O/C=C/C=N\F conformer 2, 2.61 kcal/mol
C -0.90 2.45 -1.58
C 0.11 1.53 -0.98
O 1.30 1.63 -1.02
O -0.54 0.49 -0.34
C 0.25 -0.44 0.28
C -0.36 -1.45 0.90
C 0.27 -2.54 1.62
N 1.50 -2.82 1.86
F 2.34 -1.85 1.28
H -1.50 1.91 -2.31
H -0.38 3.28 -2.07
H -1.56 2.83 -0.81
H 1.31 -0.27 0.21
H -1.44 -1.48 0.88
H -0.38 -3.28 2.07

15
CC(=O)O/C=C/C=N\F conformer 3, 3.57 kcal/mol
C 1.00 2.88 0.08
C 0.71 1.44 -0.21
O 1.18 0.78 -1.08
O -0.21 0.97 0.70
C -0.67 -0.31 0.69
C -0.39 -1.32 -0.15
C -1.05 -2.59 0.12
N -0.95 -3.68 -0.53
F -0.06 -3.50 -1.61
H 1.71 3.25 -0.66
H 0.08 3.46 0.05
H 1.42 2.97 1.08
H -1.35 -0.44 1.52
H 0.28 -1.23 -0.98
H -1.72 -2.68 0.96

15
CC(=O)O/C=C/C=N\F conformer 4, 5.97 kcal/mol
C -0.22 2.64 1.48
C -0.53 1.31 0.86
O -1.60 0.78 0.83
O 0.62 0.77 0.34
C 0.68 -0.43 -0.31
C -0.34 -1.22 -0.69
C -0.21 -2.47 -1.41
N 0.79 -3.16 -1.82
F 2.00 -2.53 -1.46
H 0.18 3.30 0.71
H 0.54 2.52 2.24
H -1.12 3.05 1.90
H 1.71 -0.67 -0.52
H -1.35 -0.93 -0.46
H -1.13 -2.97 -1.69